## Conformers, calculated (gas phase, atoms numbered as in the SMILES, hydrogens last, ±0.1 kcal/mol)

### O=C(N[C@H]1C[C@H]2SCC[C@H]2N1)c1cccnc1

conformer,shape,energy above the lowest (kcal/mol)
1,O1-C2-N3-C4 1°; C2-N3-C4-C5 81°; O1-C2-C12-C13 -19°,0.00
2,O1-C2-N3-C4 -1°; C2-N3-C4-C5 91°; O1-C2-C12-C13 18°,0.22
3,O1-C2-N3-C4 -9°; C2-N3-C4-C5 173°; O1-C2-C12-C13 -159°,0.31
4,O1-C2-N3-C4 -9°; C2-N3-C4-C5 154°; O1-C2-C12-C13 -21°,0.40

### O=C(N[C@H]1C[C@H]2SCC[C@@H]2N1)c1cccnc1

conformer,shape,energy above the lowest (kcal/mol)
1,O1-C2-N3-C4 -5°; C2-N3-C4-C5 70°; O1-C2-C12-C13 19°,0.00
2,O1-C2-N3-C4 4°; C2-N3-C4-C5 175°; O1-C2-C12-C13 -20°,0.29
3,O1-C2-N3-C4 -6°; C2-N3-C4-C5 70°; O1-C2-C12-C13 -157°,0.77
4,O1-C2-N3-C4 -1°; C2-N3-C4-C5 -63°; O1-C2-C12-C13 -19°,1.25
5,O1-C2-N3-C4 0°; C2-N3-C4-C5 -64°; O1-C2-C12-C13 155°,2.07

### O=C(N[C@H]1C[C@@H]2SCC[C@H]2N1)c1cccnc1

conformer,shape,energy above the lowest (kcal/mol)
1,O1-C2-N3-C4 -4°; C2-N3-C4-C5 81°; O1-C2-C12-C13 17°,0.00
2,O1-C2-N3-C4 -5°; C2-N3-C4-C5 81°; O1-C2-C12-C13 -159°,0.81
3,O1-C2-N3-C4 0°; C2-N3-C4-C5 74°; O1-C2-C12-C13 158°,0.92
4,O1-C2-N3-C4 -11°; C2-N3-C4-C5 166°; O1-C2-C12-C13 -14°,1.47
5,O1-C2-N3-C4 2°; C2-N3-C4-C5 -60°; O1-C2-C12-C13 -20°,2.27

### O=C(N[C@H]1C[C@@H]2SCC[C@@H]2N1)c1cccnc1

conformer,shape,energy above the lowest (kcal/mol)
1,O1-C2-N3-C4 2°; C2-N3-C4-C5 -175°; O1-C2-C12-C13 -20°,0.00
2,O1-C2-N3-C4 -1°; C2-N3-C4-C5 87°; O1-C2-C12-C13 13°,1.47
3,O1-C2-N3-C4 -7°; C2-N3-C4-C5 68°; O1-C2-C12-C13 17°,2.00
4,O1-C2-N3-C4 1°; C2-N3-C4-C5 -65°; O1-C2-C12-C13 -20°; hydrogen bond N11-H···O1 2.24 Å,2.09
5,O1-C2-N3-C4 -5°; C2-N3-C4-C5 80°; O1-C2-C12-C13 18°,2.54

### C=C(/C=C\OC)C1CCC1

conformer,shape,energy above the lowest (kcal/mol)
1,C1-C2-C3-C4 -168°; C3-C4-O5-C6 -162°; C1-C2-C7-C8 -114°,0.00
2,C1-C2-C3-C4 -4°; C3-C4-O5-C6 -178°; C1-C2-C7-C8 13°,0.78
3,C1-C2-C3-C4 -4°; C3-C4-O5-C6 -172°; C1-C2-C7-C8 -118°,0.82
4,C1-C2-C3-C4 -178°; C3-C4-O5-C6 -168°; C1-C2-C7-C8 -7°,1.07
5,C1-C2-C3-C4 -2°; C3-C4-O5-C6 -177°; C1-C2-C7-C8 -125°,1.13

### CC(=O)N/C=C/C(=O)CS

conformer,shape,energy above the lowest (kcal/mol)
1,C1-C2-N4-C5 0°; C2-N4-C5-C6 179°; C5-C6-C7-O8 2°; C6-C7-C9-S10 -69°; C7-C9-S10-H19 -59°,0.00
2,C1-C2-N4-C5 179°; C2-N4-C5-C6 -180°; C5-C6-C7-O8 3°; C6-C7-C9-S10 -68°; C7-C9-S10-H19 -58°,0.10
3,C1-C2-N4-C5 -178°; C2-N4-C5-C6 178°; C5-C6-C7-O8 -179°; C6-C7-C9-S10 -85°; C7-C9-S10-H19 -59°,0.11
4,C1-C2-N4-C5 178°; C2-N4-C5-C6 179°; C5-C6-C7-O8 179°; C6-C7-C9-S10 169°; C7-C9-S10-H19 17°,0.21
5,C1-C2-N4-C5 178°; C2-N4-C5-C6 -180°; C5-C6-C7-O8 175°; C6-C7-C9-S10 -82°; C7-C9-S10-H19 70°,0.86